**Conformers (calculated, gas phase, atoms numbered as in the SMILES, hydrogens last, ±0.1 kcal/mol)**

C[Si](C)(C)CC(=O)OC(=O)CCO

conformer  shape                                                                                                                            ΔE (kcal/mol)
1          C1-Si2-C5-C6 169°; Si2-C5-C6-O7 83°; C5-C6-O8-C9 -174°; C6-O8-C9-O10 68°; O8-C9-C11-C12 99°; hydrogen bond O13-H···O7 1.98 Å     0.00
2          C1-Si2-C5-C6 66°; Si2-C5-C6-O7 -84°; C5-C6-O8-C9 -157°; C6-O8-C9-O10 61°; O8-C9-C11-C12 99°; hydrogen bond O13-H···O7 2.02 Å     0.05
3          C1-Si2-C5-C6 -65°; Si2-C5-C6-O7 -92°; C5-C6-O8-C9 155°; C6-O8-C9-O10 -29°; O8-C9-C11-C12 171°; hydrogen bond O13-H···O10 2.20 Å  0.28
4          C1-Si2-C5-C6 -62°; Si2-C5-C6-O7 88°; C5-C6-O8-C9 -156°; C6-O8-C9-O10 28°; O8-C9-C11-C12 -178°; hydrogen bond O13-H···O10 2.24 Å  0.37
5          C1-Si2-C5-C6 178°; Si2-C5-C6-O7 92°; C5-C6-O8-C9 171°; C6-O8-C9-O10 176°; O8-C9-C11-C12 -82°; hydrogen bond O13-H···O7 2.11 Å    1.57

COc1ccc([C@@H](Cl)CCCN)cc1

conformer  shape                                                                                            ΔE (kcal/mol)
1          C1-O2-C3-C4 -1°; C5-C6-C7-Cl8 110°; C6-C7-C9-C10 57°; C7-C9-C10-C11 54°; C9-C10-C11-N12 51°      0.00
2          C1-O2-C3-C4 178°; C5-C6-C7-Cl8 -64°; C6-C7-C9-C10 63°; C7-C9-C10-C11 180°; C9-C10-C11-N12 -178°  0.08
3          C1-O2-C3-C4 -179°; C5-C6-C7-Cl8 111°; C6-C7-C9-C10 57°; C7-C9-C10-C11 54°; C9-C10-C11-N12 51°    0.15
4          C1-O2-C3-C4 -2°; C5-C6-C7-Cl8 117°; C6-C7-C9-C10 61°; C7-C9-C10-C11 -180°; C9-C10-C11-N12 -64°   0.17
5          C1-O2-C3-C4 0°; C5-C6-C7-Cl8 121°; C6-C7-C9-C10 176°; C7-C9-C10-C11 -175°; C9-C10-C11-N12 65°    0.18